Calculated enthalpies of homolysis (gas phase, 298.15 K, ±2 kJ/mol):

CCC(N)(C#N)Cc1ccccc1:

| bond | radicals formed | enthalpy of homolysis (kJ/mol) |
| --- | --- | --- |
| C-C | [CH3] + [CH2]C(N)(C#N)Cc1ccccc1 | 384 |
| C-C | [CH2]C + N#C[C](N)Cc1ccccc1 | 311 |
| C-N | CC[C](C#N)Cc1ccccc1 + [NH2] | 330 |
| C-C | CC[C](N)Cc1ccccc1 + [C]#N | 473 |
| C-C | CC[C](N)C#N + [CH2]c1ccccc1 | 266 |
| C-C | [CH2]C(N)(C#N)CC + [c]1ccccc1 | 442 |
| C-H | [CH2]CC(N)(C#N)Cc1ccccc1 + [H] | 424 |
| C-H | C[CH]C(N)(C#N)Cc1ccccc1 + [H] | 418 |
| N-H | CCC([NH])(C#N)Cc1ccccc1 + [H] | 432 |
| C-H | CCC(N)(C#N)[CH]c1ccccc1 + [H] | 386 |
| C-H | CCC(N)(C#N)Cc1[c]cccc1 + [H] | 474 |
| C-H | CCC(N)(C#N)Cc1c[c]ccc1 + [H] | 472 |
| C-H | CCC(N)(C#N)Cc1cc[c]cc1 + [H] | 472 |

CCC(N)(C#N)c1ccc(F)cc1:

| bond | radicals formed | enthalpy of homolysis (kJ/mol) |
| --- | --- | --- |
| C-C | [CH3] + [CH2]C(N)(C#N)c1ccc(F)cc1 | 387 |
| C-C | [CH2]C + N#C[C](N)c1ccc(F)cc1 | 279 |
| C-N | CC[C](C#N)c1ccc(F)cc1 + [NH2] | 289 |
| C-C | CC[C](N)c1ccc(F)cc1 + [C]#N | 427 |
| C-C | CC[C](N)C#N + Fc1cc[c]cc1 | 366 |
| C-F | CCC(N)(C#N)c1cc[c]cc1 + [F] | 530 |
| C-H | [CH2]CC(N)(C#N)c1ccc(F)cc1 + [H] | 425 |
| C-H | C[CH]C(N)(C#N)c1ccc(F)cc1 + [H] | 419 |
| N-H | CCC([NH])(C#N)c1ccc(F)cc1 + [H] | 432 |
| C-H | CCC(N)(C#N)c1[c]cc(F)cc1 + [H] | 476 |
| C-H | CCC(N)(C#N)c1c[c]c(F)cc1 + [H] | 482 |

CCC(N)(C#N)c1ccc(N)cc1:

| bond | radicals formed | enthalpy of homolysis (kJ/mol) |
| --- | --- | --- |
| C-C | [CH3] + [CH2]C(N)(C#N)c1ccc(N)cc1 | 386 |
| C-C | [CH2]C + N#C[C](N)c1ccc(N)cc1 | 277 |
| C-N | CC[C](C#N)c1ccc(N)cc1 + [NH2] | 283 |
| C-C | CC[C](N)c1ccc(N)cc1 + [C]#N | 431 |
| C-C | CC[C](N)C#N + Nc1cc[c]cc1 | 369 |
| C-N | CCC(N)(C#N)c1cc[c]cc1 + [NH2] | 439 |
| C-H | [CH2]CC(N)(C#N)c1ccc(N)cc1 + [H] | 425 |
| C-H | C[CH]C(N)(C#N)c1ccc(N)cc1 + [H] | 419 |
| N-H | CCC([NH])(C#N)c1ccc(N)cc1 + [H] | 430 |
| C-H | CCC(N)(C#N)c1[c]cc(N)cc1 + [H] | 474 |
| C-H | CCC(N)(C#N)c1c[c]c(N)cc1 + [H] | 474 |
| N-H | CCC(N)(C#N)c1ccc([NH])cc1 + [H] | 383 |

CCCC(N)(C#N)C(C)(C)C:

| bond | radicals formed | enthalpy of homolysis (kJ/mol) |
| --- | --- | --- |
| C-C | [CH3] + [CH2]CC(N)(C#N)C(C)(C)C | 371 |
| C-C | [CH2]C + [CH2]C(N)(C#N)C(C)(C)C | 373 |
| C-C | [CH2]CC + CC(C)(C)[C](N)C#N | 303 |
| C-N | CCC[C](C#N)C(C)(C)C + [NH2] | 320 |
| C-C | CCC[C](N)C(C)(C)C + [C]#N | 472 |
| C-C | CCC[C](N)C#N + C[C](C)C | 291 |
| C-C | CCCC(N)(C#N)[C](C)C + [CH3] | 360 |
| C-H | [CH2]CCC(N)(C#N)C(C)(C)C + [H] | 426 |
| C-H | C[CH]CC(N)(C#N)C(C)(C)C + [H] | 409 |
| C-H | CC[CH]C(N)(C#N)C(C)(C)C + [H] | 414 |
| N-H | CCCC([NH])(C#N)C(C)(C)C + [H] | 426 |
| C-H | [CH2]C(C)(C)C(N)(C#N)CCC + [H] | 425 |

CCCC(N)(C#N)OC:

| bond | radicals formed | enthalpy of homolysis (kJ/mol) |
| --- | --- | --- |
| C-C | [CH3] + [CH2]CC(N)(C#N)OC | 376 |
| C-C | [CH2]C + [CH2]C(N)(C#N)OC | 386 |
| C-C | [CH2]CC + CO[C](N)C#N | 323 |
| C-N | CCC[C](C#N)OC + [NH2] | 323 |
| C-C | CCC[C](N)OC + [C]#N | 472 |
| C-O | CCC[C](N)C#N + C[O] | 307 |
| C-O | CCCC(N)([O])C#N + [CH3] | 355 |
| C-H | [CH2]CCC(N)(C#N)OC + [H] | 428 |
| C-H | C[CH]CC(N)(C#N)OC + [H] | 414 |
| C-H | CC[CH]C(N)(C#N)OC + [H] | 423 |
| N-H | CCCC([NH])(C#N)OC + [H] | 435 |
| C-H | [CH2]OC(N)(C#N)CCC + [H] | 409 |

CN(C)C(N)(C#N)CC#N:

| bond | radicals formed | enthalpy of homolysis (kJ/mol) |
| --- | --- | --- |
| C-N | [CH3] + C[N]C(N)(C#N)CC#N | 334 |
| C-N | C[N]C + N#CC[C](N)C#N | 270 |
| C-N | CN(C)[C](C#N)CC#N + [NH2] | 298 |
| C-C | CN(C)[C](N)CC#N + [C]#N | 450 |
| C-C | CN(C)[C](N)C#N + [CH2]C#N | 262 |
| C-C | [CH2]C(N)(C#N)N(C)C + [C]#N | 497 |
| C-H | [CH2]N(C)C(N)(C#N)CC#N + [H] | 397 |
| N-H | CN(C)C([NH])(C#N)CC#N + [H] | 441 |
| C-H | CN(C)C(N)(C#N)[CH]C#N + [H] | 394 |

CN(C)C(N)(C#N)CN:

| bond | radicals formed | enthalpy of homolysis (kJ/mol) |
| --- | --- | --- |
| C-N | [CH3] + C[N]C(N)(C#N)CN | 328 |
| C-N | C[N]C + N#C[C](N)CN | 266 |
| C-N | CN(C)[C](C#N)CN + [NH2] | 300 |
| C-C | CN(C)[C](N)CN + [C]#N | 463 |
| C-C | CN(C)[C](N)C#N + [CH2]N | 275 |
| C-N | [CH2]C(N)(C#N)N(C)C + [NH2] | 366 |
| C-H | [CH2]N(C)C(N)(C#N)CN + [H] | 393 |
| N-H | CN(C)C([NH])(C#N)CN + [H] | 431 |
| C-H | CN(C)C(N)(C#N)[CH]N + [H] | 383 |
| N-H | CN(C)C(N)(C#N)C[NH] + [H] | 428 |

CN(C)CC(N)(C#N)CO:

| bond | radicals formed | enthalpy of homolysis (kJ/mol) |
| --- | --- | --- |
| C-N | [CH3] + C[N]CC(N)(C#N)CO | 325 |
| C-N | C[N]C + [CH2]C(N)(C#N)CO | 346 |
| C-C | [CH2]N(C)C + N#C[C](N)CO | 284 |
| C-N | CN(C)C[C](C#N)CO + [NH2] | 332 |
| C-C | CN(C)C[C](N)CO + [C]#N | 465 |
| C-C | CN(C)C[C](N)C#N + [CH2]O | 297 |
| C-O | [CH2]C(N)(C#N)CN(C)C + [OH] | 409 |
| C-H | [CH2]N(C)CC(N)(C#N)CO + [H] | 392 |
| C-H | CN(C)[CH]C(N)(C#N)CO + [H] | 393 |
| N-H | CN(C)CC([NH])(C#N)CO + [H] | 435 |
| C-H | CN(C)CC(N)(C#N)[CH]O + [H] | 398 |
| O-H | CN(C)CC(N)(C#N)C[O] + [H] | 453 |